Enthalpies of isomers, calculated (isolated molecules, 298.15 K, ±0.9 kJ/mol)

**C8H14O3S**

| isomer | ΔH relative to the lowest isomer listed (kJ/mol) |
| --- | --- |
| CSCC(=O)O[C@@H](C)C[C@@H]1CO1 | 0.6 |
| CSCC(=O)O[C@@H](C)C[C@H]1CO1 | 0.0 |

**C8H15NO2**

| isomer | ΔH relative to the lowest isomer listed (kJ/mol) |
| --- | --- |
| NC[C@H]1CC[C@H](C(=O)O)CC1 | 0.0 |
| NC[C@H]1CC[C@@H](C(=O)O)CC1 | 2.6 |